Conformers, calculated (gas phase, atoms numbered as in the SMILES, hydrogens last, ±0.1 kcal/mol):

**NC[C@H]1C(=O)NC(=O)[C@H]1O**

conformer	shape	energy above the lowest (kcal/mol)
1	H11-N1-C2-C3 -86°; N1-C2-C3-C4 -58°; C7-C9-O10-H18 -37°	0.00
2	H11-N1-C2-C3 73°; N1-C2-C3-C4 -64°; C7-C9-O10-H18 64°; hydrogen bond O10-H···N1 2.07 Å	0.32
3	H11-N1-C2-C3 57°; N1-C2-C3-C4 171°; C7-C9-O10-H18 -33°; hydrogen bond N1-H···O10 2.25 Å	1.82
4	H11-N1-C2-C3 177°; N1-C2-C3-C4 -173°; C7-C9-O10-H18 172°; hydrogen bond O10-H···N1 2.06 Å	2.07
5	H11-N1-C2-C3 178°; N1-C2-C3-C4 73°; C7-C9-O10-H18 -55°	2.72

**CS(=O)(=O)c1ccnc(C(=O)O)c1**

conformer	shape	energy above the lowest (kcal/mol)
1	C1-S2-C5-C6 100°; N8-C9-C10-O11 -179°; C9-C10-O12-H19 0°; hydrogen bond O12-H···N8 2.00 Å	0.00
2	C1-S2-C5-C6 -106°; N8-C9-C10-O11 178°; C9-C10-O12-H19 0°; hydrogen bond O12-H···N8 2.00 Å	0.02
3	C1-S2-C5-C6 -100°; N8-C9-C10-O11 176°; C9-C10-O12-H19 -180°	2.89
4	C1-S2-C5-C6 -95°; N8-C9-C10-O11 -4°; C9-C10-O12-H19 179°	4.05